Reaction enthalpies from bond strengths, computed (isolated molecules, 298.15 K, bond dissociation enthalpies in kcal/mol, from a machine-learned potential, ±0.5 kcal/mol)

CCCS(=O)(=O)NCSC + CCl (chloromethane) -> C (methane) + CSCNS(=O)(=O)CCCCl: ΔH -5.0 kcal/mol
  broken: H-C in CCCS(=O)(=O)NCSC 101.7, C-Cl in CCl (chloromethane) 83.6
  formed: H-C in C (methane) 104.7, C-Cl in CSCNS(=O)(=O)CCCCl 85.6